# Calculated tautomers (isolated molecules, 298.15 K, ±1.5 to 3 kJ/mol)

| tautomer A | tautomer B | ΔH (A to B) (kJ/mol) | ΔG (A to B) (kJ/mol) | B at equilibrium (%) |
| --- | --- | --- | --- | --- |
| CC(C(F)(F)F)S(=O)(=O)c1c[nH]c(OC(F)(F)F)n1 | CC(C(F)(F)F)S(=O)(=O)c1cnc(OC(F)(F)F)[nH]1 | 4 | 5 | 13 |
| CC(C)C1CN=C1O | CC(C)C1CNC1=O | -66 | -68 | >99 |
| CC(C)C1=C(O)NC1 | CC(C)C1CNC1=O | -135 | -134 | >99 |